Enthalpies of isomers, calculated (isolated molecules, 298.15 K)

C13H20F2N4O (±0.013 eV)

isomer,relative enthalpy (eV)
FC(F)(NC[C@@]12CCC[C@H]1CCOCN2)n1ccnc1,0.012
FC(F)(NC[C@@]12CCC[C@@H]1CCOCN2)n1ccnc1,0.000

CH4N2S (±0.006 eV)

isomer,relative enthalpy (eV)
N/N=C/S,0.139
N/N=C\S,0.000

C6H12N4OSi (±0.01 eV)

isomer,relative enthalpy (eV)
C[Si](C)(C)c1cnnn1/C=N\O,0.100
C[Si](C)(C)c1cnnn1/C=N/O,0.000

C11H13NO2 (±0.01 eV)

isomer,relative enthalpy (eV)
CC[C@@H]1C[C@@H]1c1ccc([N+](=O)[O-])cc1,0.057
CC[C@@H]1C[C@H]1c1ccc([N+](=O)[O-])cc1,0.000

C13H21N5OS2 (±0.013 eV)

isomer,relative enthalpy (eV)
CN[C@@]12CC[C@@H]1C[C@](N)(Sc1ccnnn1)[C@@H](S)COC2,0.263
CN[C@@]12CC[C@@H]1C[C@@](N)(Sc1ccnnn1)[C@@H](S)COC2,0.247
CN[C@@]12CC[C@H]1C[C@@](N)(Sc1ccnnn1)[C@@H](S)COC2,0.011
CN[C@@]12CC[C@@H]1C[C@@](N)(Sc1ccnnn1)[C@H](S)COC2,0.000

C10H14ClF2NO3 (±0.012 eV)

isomer,relative enthalpy (eV)
O=C(O)[C@@H]1O[C@H]2[C@@H](CCN2CCl)C[C@@H]1C(F)F,0.149
O=C(O)[C@@H]1O[C@H]2[C@@H](CCN2CCl)C[C@H]1C(F)F,0.125
O=C(O)[C@@H]1O[C@@H]2[C@H](CCN2CCl)C[C@@H]1C(F)F,0.120
O=C(O)[C@@H]1O[C@@H]2[C@@H](CCN2CCl)C[C@@H]1C(F)F,0.000

C12H23NSi (±0.01 eV)

isomer,relative enthalpy (eV)
C[Si](C)(C)[C@@]12CCC[C@]13CNC[C@@H]3C2,1.340
C[Si](C)(C)[C@@]12CCC[C@@]13CNC[C@@H]3C2,1.149
C[Si](C)(C)[C@@]12CCC[C@@]13CNC[C@H]3C2,0.000

C6H8BrNO (±0.008 eV)

isomer,relative enthalpy (eV)
C#CC/C(=N/CBr)OC,0.198
C#CC/C(=N\CBr)OC,0.000